**Heats of reaction, calculated (gas phase, 298.15 K, machine-learned potential, ±4 kJ/mol)**

reaction,type,heat of reaction (kJ/mol),Gibbs energy of reaction (kJ/mol),log10 K
NC(CC1CCC1)c1ccc(F)cc1[N+](=O)[O-] + O ⇌ NC(CC1CCC1)c1ccc(F)cc1 + O[N+](=O)[O-],reverse of the nitration of the aromatic ring with nitric acid,107.1,99.3,-17.4
NC(CC1CCC1)c1ccc(F)c(Cl)c1 + Cl ⇌ NC(CC1CCC1)c1ccc(F)cc1 + ClCl,reverse of the chlorination of the aromatic ring,113.0,109.7,-19.2